Vibrations, calculated (isolated molecules, harmonic)

C[C@@H]1OC[C@H](S(C)(=O)=O)[C@@H]1C#Cn1cnc2c1SCCC2, C14H18N2O3S2

Vibrational wavenumbers, cm⁻¹: 10, 23, 25, 37, 70, 81, 97, 112, 169, 173, 196, 204, 234, 246, 262, 267, 288, 308, 314, 332, 336, 368, 393, 411, 427, 444, 461, 504, 542, 549, 579, 587, 625, 647, 668, 677, 707, 734, 753, 794, 833, 836, 851, 888, 895, 925, 946, 972, 978, 993, 1006, 1040, 1060, 1070, 1089, 1094, 1108, 1140, 1156, 1164, 1166, 1183, 1196, 1217, 1245, 1261, 1271, 1274, 1285, 1308, 1320, 1327, 1337, 1353, 1360, 1366, 1378, 1386, 1395, 1407, 1428, 1450, 1462, 1467, 1471, 1485, 1488, 1497, 1500, 1520, 1524, 1605, 2352, 2994, 3007, 3032, 3045, 3053, 3056, 3060, 3064, 3085, 3092, 3096, 3121, 3135, 3141, 3144, 3169, 3186, 3258
Zero-point energy: 8.475 eV
Entropy at 298.15 K (vibrations below 60 cm^-1 counted as 60): 613.7 J/(mol K)
Rotational constants (GHz): 0.543, 0.147, 0.123

C[C@@H]1OC[C@H](S(C)(=O)=O)[C@H]1C#Cn1cnc2c1SCCC2, C14H18N2O3S2

Vibrational wavenumbers, cm⁻¹: 12, 23, 28, 42, 57, 70, 96, 112, 136, 176, 194, 199, 211, 231, 241, 261, 276, 284, 301, 322, 347, 364, 375, 401, 433, 449, 482, 514, 518, 540, 550, 560, 623, 631, 670, 679, 691, 747, 750, 795, 805, 850, 876, 895, 914, 925, 964, 970, 987, 1004, 1041, 1053, 1062, 1067, 1091, 1098, 1126, 1142, 1156, 1164, 1169, 1180, 1196, 1222, 1246, 1251, 1272, 1284, 1289, 1301, 1321, 1330, 1340, 1356, 1366, 1378, 1379, 1395, 1399, 1407, 1431, 1456, 1459, 1461, 1472, 1485, 1493, 1497, 1506, 1519, 1521, 1605, 2343, 2978, 3034, 3045, 3046, 3048, 3051, 3058, 3059, 3087, 3092, 3098, 3124, 3128, 3129, 3140, 3165, 3172, 3267
Zero-point energy: 8.470 eV
Entropy at 298.15 K (vibrations below 60 cm^-1 counted as 60): 622.8 J/(mol K)
Rotational constants (GHz): 0.453, 0.145, 0.122

C[C@@H]1OCC[C@@H](C(F)(F)F)[C@@H]1[C@H](O)[C@@H]1CC[C@@H](F)C1, C13H20F4O2

Vibrational wavenumbers, cm⁻¹: 35, 46, 62, 75, 92, 109, 119, 145, 163, 196, 223, 236, 248, 257, 274, 324, 328, 335, 365, 395, 406, 434, 442, 459, 481, 528, 564, 576, 612, 647, 714, 716, 761, 789, 806, 856, 861, 878, 891, 903, 937, 958, 961, 973, 998, 1004, 1024, 1050, 1076, 1087, 1099, 1104, 1110, 1119, 1142, 1175, 1176, 1182, 1195, 1201, 1209, 1231, 1251, 1279, 1296, 1299, 1303, 1311, 1319, 1326, 1340, 1344, 1354, 1356, 1371, 1378, 1387, 1394, 1398, 1401, 1416, 1421, 1429, 1446, 1478, 1482, 1491, 1494, 1505, 1511, 1524, 3012, 3014, 3029, 3035, 3039, 3048, 3054, 3064, 3067, 3070, 3085, 3098, 3100, 3108, 3112, 3126, 3130, 3140, 3149, 3856
Zero-point energy: 8.927 eV
Entropy at 298.15 K (vibrations below 60 cm^-1 counted as 60): 571.4 J/(mol K)
Rotational constants (GHz): 0.580, 0.237, 0.201

C[C@@H]1OCC[C@@H](C(F)(F)F)[C@@H]1[C@H](O)[C@@H]1CC[C@H](F)C1, C13H20F4O2

Vibrational wavenumbers, cm⁻¹: 17, 39, 47, 59, 88, 125, 147, 167, 179, 200, 218, 253, 293, 297, 308, 318, 344, 358, 374, 397, 403, 440, 470, 476, 516, 549, 565, 587, 620, 663, 742, 758, 786, 795, 809, 840, 863, 868, 886, 891, 936, 953, 973, 975, 995, 1008, 1032, 1040, 1050, 1071, 1099, 1107, 1110, 1123, 1134, 1147, 1178, 1185, 1200, 1210, 1218, 1239, 1246, 1275, 1283, 1287, 1302, 1311, 1327, 1332, 1341, 1350, 1359, 1365, 1383, 1385, 1386, 1395, 1406, 1416, 1422, 1426, 1437, 1472, 1478, 1488, 1490, 1497, 1503, 1515, 1519, 2990, 3032, 3038, 3043, 3050, 3050, 3060, 3065, 3068, 3073, 3095, 3099, 3111, 3114, 3120, 3121, 3130, 3130, 3144, 3708
Zero-point energy: 8.950 eV
Entropy at 298.15 K (vibrations below 60 cm^-1 counted as 60): 562.8 J/(mol K)
Rotational constants (GHz): 0.566, 0.245, 0.211

C[C@@H]1OCC[C@@H](C(F)(F)F)[C@H]1[C@@H](O)[C@H]1CC[C@@H](F)C1, C13H20F4O2

Vibrational wavenumbers, cm⁻¹: 27, 39, 52, 64, 85, 125, 141, 162, 190, 197, 211, 215, 256, 281, 293, 306, 334, 358, 395, 406, 423, 457, 507, 521, 541, 557, 573, 575, 611, 657, 688, 719, 725, 811, 828, 843, 849, 872, 884, 911, 938, 961, 974, 976, 994, 1009, 1014, 1040, 1051, 1080, 1086, 1095, 1114, 1121, 1143, 1162, 1166, 1183, 1206, 1207, 1214, 1232, 1239, 1282, 1292, 1296, 1298, 1310, 1316, 1326, 1340, 1344, 1352, 1360, 1369, 1386, 1387, 1397, 1403, 1413, 1421, 1428, 1432, 1451, 1477, 1484, 1494, 1499, 1508, 1513, 1526, 3023, 3040, 3044, 3048, 3052, 3053, 3058, 3062, 3064, 3064, 3093, 3104, 3108, 3114, 3118, 3120, 3123, 3126, 3135, 3776
Zero-point energy: 8.947 eV
Entropy at 298.15 K (vibrations below 60 cm^-1 counted as 60): 564.9 J/(mol K)
Rotational constants (GHz): 0.530, 0.265, 0.211